Calculated effects of one substituent (isolated molecules, 298.15 K, machine-learned potential, ±3 kJ/mol)

Bond dissociation enthalpy:

substituent: molecule; product; bond dissociation enthalpy (kJ/mol)
- trifluoromethyl: FC(F)(F)c1cnc(Cc2ccccc2)nc1; FC(F)(F)c1[c]nc(Cc2ccccc2)nc1 + [H]; 448
- nitro: O=[N+]([O-])c1cnc(Cc2ccccc2)nc1; O=[N+]([O-])c1[c]nc(Cc2ccccc2)nc1 + [H]; 454
- acetoxy: CC(=O)Oc1cnc(Cc2ccccc2)nc1; CC(=O)Oc1[c]nc(Cc2ccccc2)nc1 + [H]; 447
- mercapto: Sc1cnc(Cc2ccccc2)nc1; Sc1[c]nc(Cc2ccccc2)nc1 + [H]; 444
- hydroxymethyl: OCc1cnc(Cc2ccccc2)nc1; OCc1[c]nc(Cc2ccccc2)nc1 + [H]; 444

Deprotonation enthalpy:

substituent: molecule; product; deprotonation enthalpy (kJ/mol)
- chloromethyl: CC(C#N)CCCl; C[C-](C#N)CCCl; 1541
- ethyl: CCCC(C)C#N; CCC[C-](C)C#N; 1576
- 4-fluorophenyl: CC(C#N)Cc1ccc(F)cc1; C[C-](C#N)Cc1ccc(F)cc1; 1544
- benzyl: CC(C#N)CCc1ccccc1; C[C-](C#N)CCc1ccccc1; 1562
- aminomethyl: CC(C#N)CCN; C[C-](C#N)CCN; 1558

Loss of carbon dioxide:

substituent: molecule; product; reaction enthalpy (kJ/mol)
- 4-cyanophenyl: CCCC(C(=O)O)c1ccc(C#N)cc1; CCCCc1ccc(C#N)cc1 + O=C=O; -29
- methyl: CCCC(C)C(=O)O; CCCCC + O=C=O; -23
- H: CCCCC(=O)O; CCCC + O=C=O; -26
- trimethylsilyl: CCCC(C(=O)O)[Si](C)(C)C; CCCC[Si](C)(C)C + O=C=O; -14
- isopropyl: CCCC(C(=O)O)C(C)C; CCCCC(C)C + O=C=O; -24